# Bond strengths, calculated (gas phase, 298.15 K, some bonds left out, ±0.6 kcal/mol)

## Cc1ccc2ccc(C(F)(F)F)nc2c1

bond: radicals formed, bond dissociation enthalpy (kcal/mol)
C-F: Cc1ccc2ccc([C](F)F)nc2c1 + [F], 117.8
C-H: Cc1[c]c2nc(C(F)(F)F)ccc2cc1 + [H], 115.3
C-H: Cc1ccc2c[c]c(C(F)(F)F)nc2c1 + [H], 114.5
C-H: Cc1c[c]c2ccc(C(F)(F)F)nc2c1 + [H], 113.0
C-H: Cc1ccc2[c]cc(C(F)(F)F)nc2c1 + [H], 113.0
C-H: Cc1[c]cc2ccc(C(F)(F)F)nc2c1 + [H], 112.9
C-C: [CH3] + FC(F)(F)c1ccc2cc[c]cc2n1, 104.1
C-C: Cc1ccc2cc[c]nc2c1 + F[C](F)F, 102.9
C-H: [CH2]c1ccc2ccc(C(F)(F)F)nc2c1 + [H], 89.3

## NS(=O)(=O)C1CCCC(O)(COC(F)F)N1

C-F: NS(=O)(=O)C1CCCC(O)(CO[CH]F)N1 + [F], 124.6
O-H: NS(=O)(=O)C1CCCC([O])(COC(F)F)N1 + [H], 110.4
N-H: [NH]S(=O)(=O)C1CCCC(O)(COC(F)F)N1 + [H], 107.9
C-H: NS(=O)(=O)C1CCCC(O)(CO[C](F)F)N1 + [H], 105.7
C-O: NS(=O)(=O)C1CCCC(O)(C[O])N1 + F[CH]F, 101.4
C-H: NS(=O)(=O)C1CC[CH]C(O)(COC(F)F)N1 + [H], 101.1
C-H: NS(=O)(=O)C1CCCC(O)([CH]OC(F)F)N1 + [H], 101.0
N-H: NS(=O)(=O)C1CCCC(O)(COC(F)F)[N]1 + [H], 100.8
C-H: NS(=O)(=O)C1C[CH]CC(O)(COC(F)F)N1 + [H], 98.8
C-O: NS(=O)(=O)C1CCC[C](COC(F)F)N1 + [OH], 96.0
C-O: [CH2]C1(O)CCCC(S(N)(=O)=O)N1 + [O]C(F)F, 95.4
C-H: NS(=O)(=O)[C]1CCCC(O)(COC(F)F)N1 + [H], 90.7
C-C: NS(=O)(=O)C1CCC[C](O)N1 + [CH2]OC(F)F, 89.0
N-S: [NH2] + O=[S](=O)C1CCCC(O)(COC(F)F)N1, 72.0
C-S: N[S](=O)=O + OC1(COC(F)F)CCC[CH]N1, 70.8

## C=CN1CCN(CC)CC1

C-H: [CH]=CN1CCN(CC)CC1 + [H], 112.4
C-H: C=[C]N1CCN(CC)CC1 + [H], 107.2
C-H: [CH2]CN1CCN(C=C)CC1 + [H], 101.1
C-N: [CH]=C + CCN1CC[N]CC1, 97.2
C-H: C=CN1C[CH]N(CC)CC1 + [H], 93.1
C-H: C=CN1CCN([CH]C)CC1 + [H], 92.5
C-H: C=CN1[CH]CN(CC)CC1 + [H], 92.2
C-C: [CH2]N1CCN(C=C)CC1 + [CH3], 82.0
C-N: C=CN1CC[N]CC1 + [CH2]C, 81.0

## C=CC1CC(C(N)=O)CCC1N(C)C

N-H: C=CC1CC(C([NH])=O)CCC1N(C)C + [H], 111.8
C-H: [CH]=CC1CC(C(N)=O)CCC1N(C)C + [H], 111.6
C-H: C=[C]C1CC(C(N)=O)CCC1N(C)C + [H], 107.9
C-H: C=CC1CC(C(N)=O)C[CH]C1N(C)C + [H], 99.7
C-H: C=CC1CC(C(N)=O)[CH]CC1N(C)C + [H], 99.4
C-C: [CH]=C + CN(C)C1[CH]CC(C(N)=O)CC1, 99.0
C-H: C=CC1[CH]C(C(N)=O)CCC1N(C)C + [H], 98.9
C-N: C=CC1CC([C]=O)CCC1N(C)C + [NH2], 98.3
C-H: C=CC1CC(C(N)=O)CC[C]1N(C)C + [H], 93.4
C-H: C=CC1C[C](C(N)=O)CCC1N(C)C + [H], 92.3
C-H: [CH2]N(C)C1CCC(C(N)=O)CC1C=C + [H], 91.0
C-C: C=CC1C[CH]CCC1N(C)C + N[C]=O, 86.3
C-H: C=C[C]1CC(C(N)=O)CCC1N(C)C + [H], 82.6
C-N: C=CC1[CH]CCC(C(N)=O)C1 + C[N]C, 78.3
C-N: C=CC1CC(C(N)=O)CCC1[N]C + [CH3], 76.2

## O=P(O)(O)OCC(O)Oc1ccccc1

O-P: O=[P](O)OCC(O)Oc1ccccc1 + [OH], 126.1
O-H: [O]P(=O)(O)OCC(O)Oc1ccccc1 + [H], 118.8
O-P: O=[P](O)O + [O]CC(O)Oc1ccccc1, 116.0
C-H: O=P(O)(O)OCC(O)Oc1[c]cccc1 + [H], 114.4
C-H: O=P(O)(O)OCC(O)Oc1cc[c]cc1 + [H], 113.7
C-H: O=P(O)(O)OCC(O)Oc1c[c]ccc1 + [H], 112.9
O-H: [O]C(COP(=O)(O)O)Oc1ccccc1 + [H], 109.9
C-O: O=P(O)(O)OC[CH]Oc1ccccc1 + [OH], 102.3
C-O: [O]C(O)COP(=O)(O)O + [c]1ccccc1, 102.2
C-H: O=P(O)(O)O[CH]C(O)Oc1ccccc1 + [H], 98.9
C-O: [O]P(=O)(O)O + [CH2]C(O)Oc1ccccc1, 97.5
C-H: O=P(O)(O)OC[C](O)Oc1ccccc1 + [H], 96.8
C-C: [CH2]OP(=O)(O)O + O[CH]Oc1ccccc1, 93.4
C-O: O=P(O)(O)OC[CH]O + [O]c1ccccc1, 67.8

## CCC(N)CC=O

N-H: CCC([NH])CC=O + [H], 101.0
C-H: [CH2]CC(N)CC=O + [H], 100.9
C-H: C[CH]C(N)CC=O + [H], 99.1
C-H: CCC(N)[CH]C=O + [H], 92.1
C-H: CC[C](N)CC=O + [H], 91.3
C-C: [CH3] + [CH2]C(N)CC=O, 89.9
C-H: CCC(N)C[C]=O + [H], 89.5
C-N: CC[CH]CC=O + [NH2], 87.1
C-C: [CH2]C(N)CC + [CH]=O, 85.2
C-C: [CH2]C + N[CH]CC=O, 81.9
C-C: CC[CH]N + [CH2]C=O, 77.5